Heats of reaction (calculated, gas phase, 298.15 K, ±2 kJ/mol)

{"reaction": "CC(N)(C#N)C=O + methanol (CO) = COC(O)C(C)(N)C#N", "type": "addition of methanol to the carbonyl group", "delta_h_kj_per_mol": -70, "gibbs_energy_of_reaction_kj_per_mol": -15, "log10_k": 2.6}
{"reaction": "CC(N)(C#N)C=O + water (O) = CC(N)(C=O)C(N)=O", "type": "addition of water to the C≡N bond", "delta_h_kj_per_mol": -104, "gibbs_energy_of_reaction_kj_per_mol": -56, "log10_k": 9.7}
{"reaction": "CC(N)(C#N)C=O + hydroxylamine (NO) = CC(N)(C#N)C=NO + water (O)", "type": "oxime formation", "delta_h_kj_per_mol": -53, "gibbs_energy_of_reaction_kj_per_mol": -47, "log10_k": 8.2}
{"reaction": "CC(N)(C#N)C=O + methane (C) = hydrogen cyanide (C#N) + CC(C)(N)C=O", "type": "exchange of groups with methane", "delta_h_kj_per_mol": 14, "gibbs_energy_of_reaction_kj_per_mol": 12, "log10_k": -2.1}
{"reaction": "CC(N)(C#N)C=O + methane (C) = formaldehyde (C=O) + CC(C)(N)C#N", "type": "exchange of groups with methane", "delta_h_kj_per_mol": 24, "gibbs_energy_of_reaction_kj_per_mol": 20, "log10_k": -3.5}
{"reaction": "CC(N)(C#N)C=O + water (O) = CC(N)(C#N)C(O)O", "type": "hydration of the carbonyl group", "delta_h_kj_per_mol": -53, "gibbs_energy_of_reaction_kj_per_mol": -3, "log10_k": 0.4}
{"reaction": "CC(N)(C#N)C=O + hydrogen ([H][H]) = CC(N)(C#N)CO", "type": "hydrogenation of the C=O bond", "delta_h_kj_per_mol": -94, "gibbs_energy_of_reaction_kj_per_mol": -56, "log10_k": 9.9}
{"reaction": "CC(N)(C#N)C=O + chlorine (ClCl) = N#CC(N)(C=O)CCl + hydrogen chloride (Cl)", "type": "chlorination of a saturated carbon", "delta_h_kj_per_mol": -107, "gibbs_energy_of_reaction_kj_per_mol": -105, "log10_k": 18.5}
{"reaction": "[C-]#[N+]CCC + chlorine (ClCl) = [C-]#[N+]CC(C)Cl + hydrogen chloride (Cl)", "type": "chlorination of a saturated carbon", "delta_h_kj_per_mol": -124, "gibbs_energy_of_reaction_kj_per_mol": -122, "log10_k": 21.4}
{"reaction": "[C-]#[N+]CCC = CCCC#N", "type": "rearrangement of the isocyanide to the nitrile", "delta_h_kj_per_mol": -95, "gibbs_energy_of_reaction_kj_per_mol": -94, "log10_k": 16.5}
{"reaction": "[C-]#[N+]CCC + methane (C) = ethane (CC) + [C-]#[N+]CC", "type": "exchange of groups with methane", "delta_h_kj_per_mol": 13, "gibbs_energy_of_reaction_kj_per_mol": 9, "log10_k": -1.6}
{"reaction": "[C-]#[N+]CCC + chlorine (ClCl) = [C-]#[N+]CCCCl + hydrogen chloride (Cl)", "type": "chlorination of a saturated carbon", "delta_h_kj_per_mol": -119, "gibbs_energy_of_reaction_kj_per_mol": -117, "log10_k": 20.4}
{"reaction": "NC1C=CCC1 + chlorine (ClCl) = NC1C=CCC1Cl + hydrogen chloride (Cl)", "type": "chlorination of a saturated carbon", "delta_h_kj_per_mol": -131, "gibbs_energy_of_reaction_kj_per_mol": -129, "log10_k": 22.6}
{"reaction": "NC1C=CCC1 + bromine (BrBr) = NC1CCC(Br)C1Br", "type": "addition of bromine to the C=C bond", "delta_h_kj_per_mol": -123, "gibbs_energy_of_reaction_kj_per_mol": -75, "log10_k": 13.2}
{"reaction": "NC1C=CCC1 + hydrogen chloride (Cl) = NC1CCC(Cl)C1", "type": "addition of hydrogen chloride to the C=C bond", "delta_h_kj_per_mol": -62, "gibbs_energy_of_reaction_kj_per_mol": -16, "log10_k": 2.8}
{"reaction": "NC1C=CCC1 + hydrogen ([H][H]) = aminocyclopentane (NC1CCCC1)", "type": "hydrogenation of the C=C bond", "delta_h_kj_per_mol": -113, "gibbs_energy_of_reaction_kj_per_mol": -77, "log10_k": 13.6}
{"reaction": "NC1C=CCC1 + hydrogen bromide (Br) = NC1CCCC1Br", "type": "addition of hydrogen bromide to the C=C bond", "delta_h_kj_per_mol": -73, "gibbs_energy_of_reaction_kj_per_mol": -27, "log10_k": 4.7}
{"reaction": "NC1C=CCC1 + hydrogen chloride (Cl) = NC1CCCC1Cl", "type": "addition of hydrogen chloride to the C=C bond", "delta_h_kj_per_mol": -65, "gibbs_energy_of_reaction_kj_per_mol": -19, "log10_k": 3.4}
{"reaction": "NC1C=CCC1 + water (O) = NC1CCCC1O", "type": "addition of water to the C=C bond", "delta_h_kj_per_mol": -48, "gibbs_energy_of_reaction_kj_per_mol": -1, "log10_k": 0.1}
{"reaction": "NC1C=CCC1 + hydrogen bromide (Br) = NC1CCC(Br)C1", "type": "addition of hydrogen bromide to the C=C bond", "delta_h_kj_per_mol": -68, "gibbs_energy_of_reaction_kj_per_mol": -23, "log10_k": 4.0}
{"reaction": "CC(C)CCCOO + dimethyl sulfide (CSC) = CC(C)CCCO + dimethyl sulfoxide (CS(C)=O)", "type": "oxidation of dimethyl sulfide by the hydroperoxide", "delta_h_kj_per_mol": -188, "gibbs_energy_of_reaction_kj_per_mol": -185, "log10_k": 32.4}
{"reaction": "CC(C)CCCOO + hydrogen ([H][H]) = CC(C)CCCO + water (O)", "type": "reduction of the hydroperoxide with hydrogen", "delta_h_kj_per_mol": -315, "gibbs_energy_of_reaction_kj_per_mol": -323, "log10_k": 56.7}
{"reaction": "CC(C)CCCOO + methane (C) = CCC(C)C + CCOO", "type": "exchange of groups with methane", "delta_h_kj_per_mol": 10, "gibbs_energy_of_reaction_kj_per_mol": 1, "log10_k": -0.3}
{"reaction": "CC(C)CCCOO + methane (C) = ethane (CC) + CCCCCOO", "type": "exchange of groups with methane", "delta_h_kj_per_mol": 15, "gibbs_energy_of_reaction_kj_per_mol": 11, "log10_k": -1.9}
{"reaction": "CC(C)CCCOO = CC(C)CCC=O + water (O)", "type": "loss of water from the hydroperoxide", "delta_h_kj_per_mol": -248, "gibbs_energy_of_reaction_kj_per_mol": -293, "log10_k": 51.3}
{"reaction": "CC(C)CCCOO + chlorine (ClCl) = CC(C)(Cl)CCCOO + hydrogen chloride (Cl)", "type": "chlorination of a saturated carbon", "delta_h_kj_per_mol": -141, "gibbs_energy_of_reaction_kj_per_mol": -136, "log10_k": 23.8}
{"reaction": "CC(C)CCCOO + chlorine (ClCl) = CC(C)CCC(Cl)OO + hydrogen chloride (Cl)", "type": "chlorination of a saturated carbon", "delta_h_kj_per_mol": -146, "gibbs_energy_of_reaction_kj_per_mol": -141, "log10_k": 24.7}
{"reaction": "C#CC=CO + methane (C) = acetylene (C#C) + CC=CO", "type": "exchange of groups with methane", "delta_h_kj_per_mol": 51, "gibbs_energy_of_reaction_kj_per_mol": 48, "log10_k": -8.4}
{"reaction": "C#CC=CO + bromine (BrBr) = C#CC(Br)C(O)Br", "type": "addition of bromine to the C=C bond", "delta_h_kj_per_mol": -77, "gibbs_energy_of_reaction_kj_per_mol": -31, "log10_k": 5.5}
{"reaction": "C#CC=CO + hydrogen ([H][H]) = C=CC=CO", "type": "hydrogenation of the C#C bond to C=C", "delta_h_kj_per_mol": -162, "gibbs_energy_of_reaction_kj_per_mol": -125, "log10_k": 21.9}
{"reaction": "C#CC=CO + 1,3-butadiene (C=CC=C) = C#CC1CC=CCC1O", "type": "Diels-Alder reaction with 1,3-butadiene", "delta_h_kj_per_mol": -143, "gibbs_energy_of_reaction_kj_per_mol": -82, "log10_k": 14.4}
{"reaction": "C#CC=CO + hydrogen ([H][H]) = (2-hydroxyethyl)acetylene (C#CCCO)", "type": "hydrogenation of the C=C bond", "delta_h_kj_per_mol": -87, "gibbs_energy_of_reaction_kj_per_mol": -51, "log10_k": 9.0}
{"reaction": "C#CC=CO + hydrogen bromide (Br) = C#CC(Br)CO", "type": "addition of hydrogen bromide to the C=C bond", "delta_h_kj_per_mol": -25, "gibbs_energy_of_reaction_kj_per_mol": 18, "log10_k": -3.2}
{"reaction": "C#CC=CO + hydrogen chloride (Cl) = C#CC(Cl)CO", "type": "addition of hydrogen chloride to the C=C bond", "delta_h_kj_per_mol": -15, "gibbs_energy_of_reaction_kj_per_mol": 29, "log10_k": -5.1}
{"reaction": "C#CC=CO + water (O) = C#CC(O)CO", "type": "addition of water to the C=C bond", "delta_h_kj_per_mol": 0, "gibbs_energy_of_reaction_kj_per_mol": 46, "log10_k": -8.1}
{"reaction": "NC(=O)CC(N)CBr + methane (C) = CCC(N)=O + NCCBr", "type": "exchange of groups with methane", "delta_h_kj_per_mol": 31, "gibbs_energy_of_reaction_kj_per_mol": 15, "log10_k": -2.7}
{"reaction": "NC(=O)CC(N)CBr + water (O) = ammonia (N) + NC(CBr)CC(=O)O", "type": "hydrolysis of the C(=O)-N bond", "delta_h_kj_per_mol": 7, "gibbs_energy_of_reaction_kj_per_mol": 5, "log10_k": -0.9}
{"reaction": "NC(=O)CC(N)CBr = C=C(N)CC(N)=O + hydrogen bromide (Br)", "type": "loss of hydrogen bromide", "delta_h_kj_per_mol": 49, "gibbs_energy_of_reaction_kj_per_mol": 2, "log10_k": -0.3}
{"reaction": "NC(=O)CC(N)CBr + chlorine (ClCl) = NC(=O)CC(N)(Cl)CBr + hydrogen chloride (Cl)", "type": "chlorination of a saturated carbon", "delta_h_kj_per_mol": -142, "gibbs_energy_of_reaction_kj_per_mol": -140, "log10_k": 24.5}
{"reaction": "NC(=O)CC(N)CBr + chlorine (ClCl) = NC(=O)CC(N)C(Cl)Br + hydrogen chloride (Cl)", "type": "chlorination of a saturated carbon", "delta_h_kj_per_mol": -114, "gibbs_energy_of_reaction_kj_per_mol": -112, "log10_k": 19.5}
{"reaction": "NC(=O)CC(N)CBr + methane (C) = bromoethane (CCBr) + NCCC(N)=O", "type": "exchange of groups with methane", "delta_h_kj_per_mol": 25, "gibbs_energy_of_reaction_kj_per_mol": 13, "log10_k": -2.4}
{"reaction": "NC(=O)CC(N)CBr + hydrogen chloride (Cl) = NC(=O)CC(N)CCl + hydrogen bromide (Br)", "type": "exchange of bromine for chlorine", "delta_h_kj_per_mol": 9, "gibbs_energy_of_reaction_kj_per_mol": 7, "log10_k": -1.3}
{"reaction": "NC(=O)CC(N)CBr + ammonia (N) = NCC(N)CC(N)=O + hydrogen bromide (Br)", "type": "exchange of bromine for amino", "delta_h_kj_per_mol": 17, "gibbs_energy_of_reaction_kj_per_mol": 20, "log10_k": -3.5}